Calculated isomers of C14H18N4O3S2 (gas phase, 298.15 K, machine-learned potential, ±0.3 kcal/mol)

| isomer | ΔH relative to the lowest isomer listed (kcal/mol) |
| --- | --- |
| C[C@@H](c1cccs1)N([C@@H]1N[C@H]1O)S(=O)(=O)c1ccccc1NN | 3.1 |
| C[C@@H](c1cccs1)N([C@H]1N[C@H]1O)S(=O)(=O)c1ccccc1NN | 2.6 |
| C[C@@H](c1cccs1)N([C@H]1N[C@@H]1O)S(=O)(=O)c1ccccc1NN | 1.4 |
| C[C@@H](c1cccs1)N([C@@H]1N[C@@H]1O)S(=O)(=O)c1ccccc1NN | 0.0 |